**Calculated enthalpies of homolysis (gas phase, 298.15 K, from a machine-learned potential, ±0.5 kcal/mol)**

C1CCC23CCCC2NCOCCC3C1

{"bond": "C-H", "radicals_formed": "[CH]1CCC23CCCC2NCOCCC3C1 + hydrogen atom ([H])", "enthalpy_of_homolysis_kcal_per_mol": 98.7}
{"bond": "C-H", "radicals_formed": "[CH]1CCC2CCOCNC3CCCC23C1 + hydrogen atom ([H])", "enthalpy_of_homolysis_kcal_per_mol": 98.4}
{"bond": "C-H", "radicals_formed": "[CH]1CCCC2CCOCNC3CCCC123 + hydrogen atom ([H])", "enthalpy_of_homolysis_kcal_per_mol": 98.3}
{"bond": "C-H", "radicals_formed": "[CH]1CCC2NCOCCC3CCCCC132 + hydrogen atom ([H])", "enthalpy_of_homolysis_kcal_per_mol": 96.6}
{"bond": "C-H", "radicals_formed": "[CH]1CC2NCOCCC3CCCCC32C1 + hydrogen atom ([H])", "enthalpy_of_homolysis_kcal_per_mol": 95.8}
{"bond": "C-H", "radicals_formed": "[CH]1CCC23CCCCC2CCOCNC13 + hydrogen atom ([H])", "enthalpy_of_homolysis_kcal_per_mol": 96.5}
{"bond": "C-H", "radicals_formed": "C1CCC23CCC[C]2NCOCCC3C1 + hydrogen atom ([H])", "enthalpy_of_homolysis_kcal_per_mol": 93.2}
{"bond": "N-H", "radicals_formed": "C1CCC23CCCC2[N]COCCC3C1 + hydrogen atom ([H])", "enthalpy_of_homolysis_kcal_per_mol": 92.8}
{"bond": "C-H", "radicals_formed": "[CH]1NC2CCCC23CCCCC3CCO1 + hydrogen atom ([H])", "enthalpy_of_homolysis_kcal_per_mol": 93.9}
{"bond": "C-H", "radicals_formed": "[CH]1CC2CCCCC23CCCC3NCO1 + hydrogen atom ([H])", "enthalpy_of_homolysis_kcal_per_mol": 94.9}
{"bond": "C-H", "radicals_formed": "[CH]1COCNC2CCCC23CCCCC13 + hydrogen atom ([H])", "enthalpy_of_homolysis_kcal_per_mol": 95.4}
{"bond": "C-H", "radicals_formed": "C1CCC23CCCC2NCOCC[C]3C1 + hydrogen atom ([H])", "enthalpy_of_homolysis_kcal_per_mol": 96.7}
{"bond": "C-H", "radicals_formed": "[CH]1CCCC23CCCC2NCOCCC13 + hydrogen atom ([H])", "enthalpy_of_homolysis_kcal_per_mol": 99.1}

CC(C)(N)Cc1ccccc1

{"bond": "C-C", "radicals_formed": "methyl radical ([CH3]) + C[C](N)Cc1ccccc1", "enthalpy_of_homolysis_kcal_per_mol": 82.2}
{"bond": "C-N", "radicals_formed": "C[C](C)Cc1ccccc1 + amino radical ([NH2])", "enthalpy_of_homolysis_kcal_per_mol": 86.3}
{"bond": "C-C", "radicals_formed": "C[C](C)N + benzyl radical ([CH2]c1ccccc1)", "enthalpy_of_homolysis_kcal_per_mol": 70.7}
{"bond": "C-C", "radicals_formed": "[CH2]C(C)(C)N + phenyl radical ([c]1ccccc1)", "enthalpy_of_homolysis_kcal_per_mol": 103.5}
{"bond": "C-H", "radicals_formed": "[CH2]C(C)(N)Cc1ccccc1 + hydrogen atom ([H])", "enthalpy_of_homolysis_kcal_per_mol": 101.8}
{"bond": "N-H", "radicals_formed": "CC(C)([NH])Cc1ccccc1 + hydrogen atom ([H])", "enthalpy_of_homolysis_kcal_per_mol": 101.0}
{"bond": "C-H", "radicals_formed": "CC(C)(N)[CH]c1ccccc1 + hydrogen atom ([H])", "enthalpy_of_homolysis_kcal_per_mol": 91.2}
{"bond": "C-H", "radicals_formed": "CC(C)(N)Cc1[c]cccc1 + hydrogen atom ([H])", "enthalpy_of_homolysis_kcal_per_mol": 112.1}
{"bond": "C-H", "radicals_formed": "CC(C)(N)Cc1c[c]ccc1 + hydrogen atom ([H])", "enthalpy_of_homolysis_kcal_per_mol": 112.4}
{"bond": "C-H", "radicals_formed": "CC(C)(N)Cc1cc[c]cc1 + hydrogen atom ([H])", "enthalpy_of_homolysis_kcal_per_mol": 112.8}

C=CCOc1cccc(C=C)c1

{"bond": "C-C", "radicals_formed": "vinyl radical ([CH]=C) + [CH2]Oc1cccc(C=C)c1", "enthalpy_of_homolysis_kcal_per_mol": 97.9}
{"bond": "C-O", "radicals_formed": "allyl radical ([CH2]C=C) + C=Cc1cccc([O])c1", "enthalpy_of_homolysis_kcal_per_mol": 52.1}
{"bond": "C-O", "radicals_formed": "C=CC[O] + C=Cc1c[c]ccc1", "enthalpy_of_homolysis_kcal_per_mol": 102.0}
{"bond": "C-C", "radicals_formed": "C=CCOc1c[c]ccc1 + vinyl radical ([CH]=C)", "enthalpy_of_homolysis_kcal_per_mol": 115.8}
{"bond": "C-H", "radicals_formed": "[CH]=CCOc1cccc(C=C)c1 + hydrogen atom ([H])", "enthalpy_of_homolysis_kcal_per_mol": 112.1}
{"bond": "C-H", "radicals_formed": "C=[C]COc1cccc(C=C)c1 + hydrogen atom ([H])", "enthalpy_of_homolysis_kcal_per_mol": 108.8}
{"bond": "C-H", "radicals_formed": "C=C[CH]Oc1cccc(C=C)c1 + hydrogen atom ([H])", "enthalpy_of_homolysis_kcal_per_mol": 81.8}
{"bond": "C-H", "radicals_formed": "C=CCOc1[c]ccc(C=C)c1 + hydrogen atom ([H])", "enthalpy_of_homolysis_kcal_per_mol": 113.0}
{"bond": "C-H", "radicals_formed": "C=CCOc1c[c]cc(C=C)c1 + hydrogen atom ([H])", "enthalpy_of_homolysis_kcal_per_mol": 112.5}
{"bond": "C-H", "radicals_formed": "C=CCOc1cc[c]c(C=C)c1 + hydrogen atom ([H])", "enthalpy_of_homolysis_kcal_per_mol": 113.3}
{"bond": "C-H", "radicals_formed": "C=[C]c1cccc(OCC=C)c1 + hydrogen atom ([H])", "enthalpy_of_homolysis_kcal_per_mol": 103.3}
{"bond": "C-H", "radicals_formed": "[CH]=Cc1cccc(OCC=C)c1 + hydrogen atom ([H])", "enthalpy_of_homolysis_kcal_per_mol": 112.0}
{"bond": "C-H", "radicals_formed": "C=CCOc1[c]c(C=C)ccc1 + hydrogen atom ([H])", "enthalpy_of_homolysis_kcal_per_mol": 112.2}